Computed electron affinities of radicals (gas phase, 298.15 K, ±2 kJ/mol)

| radical | anion | electron affinity (kJ/mol) |
| --- | --- | --- |
| C#CCNC(=O)[CH]c1ccc(N)cc1 | C#CCNC(=O)[CH-]c1ccc(N)cc1 | 177.4 |
| [CH2]C(=O)NC=CC(O)[SiH3] | [CH2-]C(=O)NC=CC(O)[SiH3] | 191.4 |
| C#CCNC(=O)Cc1ccc([NH])cc1 | C#CCNC(=O)Cc1ccc([NH-])cc1 | 194.1 |
| [CH2]C(=O)NCNc1cccc(C(F)(F)F)c1 | [CH2-]C(=O)NCNc1cccc(C(F)(F)F)c1 | 196.6 |
| O=C[CH]Cl | O=C[CH-]Cl | 201.9 |
| [CH2]C(=O)NC=CB(O)O | [CH2-]C(=O)NC=CB(O)O | 218.0 |
| [CH2]S(=O)(=O)C(C)(C)CCc1ccccc1 | [CH2-]S(=O)(=O)C(C)(C)CCc1ccccc1 | 231.3 |
| CC(=O)NC[N]c1cccc(C(F)(F)F)c1 | CC(=O)NC[N-]c1cccc(C(F)(F)F)c1 | 233.1 |
| [CH2]C(=O)Oc1cccnc1Cc1ccccc1 | [CH2-]C(=O)Oc1cccnc1Cc1ccccc1 | 233.3 |
| CC(=O)NC=CC([O])[SiH3] | CC(=O)NC=CC([O-])[SiH3] | 248.0 |
| CC(=O)[N]C=CC(O)[SiH3] | CC(=O)[N-]C=CC(O)[SiH3] | 262.8 |
| C#CC[N]C(=O)OCN | C#CC[N-]C(=O)OCN | 283.9 |
| [NH]C(=O)c1ccccn1 | [NH-]C(=O)c1ccccn1 | 284.1 |
| C#CC[N]C(=O)Cc1ccc(N)cc1 | C#CC[N-]C(=O)Cc1ccc(N)cc1 | 291.9 |
| CC(=O)[N]CNc1cccc(C(F)(F)F)c1 | CC(=O)[N-]CNc1cccc(C(F)(F)F)c1 | 314.8 |
| [C]#CCNC(=O)Cc1ccc(N)cc1 | [C-]#CCNC(=O)Cc1ccc(N)cc1 | 319.7 |
| [C]#CCNC(=O)OCN | [C-]#CCNC(=O)OCN | 330.6 |
| O=[N+]([O-])c1cnc([S])cn1 | O=[N+]([O-])c1cnc([S-])cn1 | 355.8 |
| CC(=O)NC=CB([O])O | CC(=O)NC=CB([O-])O | 362.6 |